Tautomeric equilibria, calculated (isolated molecules, 298.15 K, machine-learned potential, ±0.02 eV)

{"tautomer_a": "CN(CS)C(=O)CF", "tautomer_b": "CN(CS)C(O)=CF", "delta_h_a_to_b_ev": 0.969, "delta_g_a_to_b_ev": 0.986}
{"tautomer_a": "CN(CS)C(=O)Cc1ccccc1", "tautomer_b": "CN(CS)C(O)=Cc1ccccc1", "delta_h_a_to_b_ev": 0.862, "delta_g_a_to_b_ev": 0.872}
{"tautomer_a": "CN(C[N+](=O)[O-])C(=O)CBr", "tautomer_b": "CN(C[N+](=O)[O-])C(O)=CBr", "delta_h_a_to_b_ev": 0.824, "delta_g_a_to_b_ev": 0.835}
{"tautomer_a": "CN(C[N+](=O)[O-])C(=O)CBr", "tautomer_b": "CN(C=[N+]([O-])O)C(O)=CBr", "delta_h_a_to_b_ev": 1.439, "delta_g_a_to_b_ev": 1.439}
{"tautomer_a": "CN(C[N+](=O)[O-])C(=O)CBr", "tautomer_b": "CN(C=[N+]([O-])O)C(=O)CBr", "delta_h_a_to_b_ev": 0.578, "delta_g_a_to_b_ev": 0.553}
{"tautomer_a": "CN(C[N+](=O)[O-])C(=O)CC#N", "tautomer_b": "CN(C=[N+]([O-])O)C(O)=CC#N", "delta_h_a_to_b_ev": 1.113, "delta_g_a_to_b_ev": 1.120}
{"tautomer_a": "CN(C[N+](=O)[O-])C(=O)CC#N", "tautomer_b": "CN(C=[N+]([O-])O)C(=O)CC#N", "delta_h_a_to_b_ev": 0.535, "delta_g_a_to_b_ev": 0.524}
{"tautomer_a": "CN(C[N+](=O)[O-])C(=O)CC#N", "tautomer_b": "CN(C[N+](=O)[O-])C(O)=CC#N", "delta_h_a_to_b_ev": 0.512, "delta_g_a_to_b_ev": 0.530}